**Proton affinities (computed, gas phase, 298.15 K, from a machine-learned potential, ±2 kJ/mol)**

CCc1cc(C(C)C)[nH]n1

| ion formed | atom | proton affinity (kJ/mol) |
| --- | --- | --- |
| CCc1cc(C(C)C)[nH][nH+]1 | N | 947.2 |

CC(C)CC(=O)Nc1cccc(Cl)c1

| ion formed | atom | proton affinity (kJ/mol) |
| --- | --- | --- |
| CC(C)CC(=[OH+])Nc1cccc(Cl)c1 | O | 889.2 |

SC1C=CCCC1

| ion formed | atom | proton affinity (kJ/mol) |
| --- | --- | --- |
| [SH2+]C1C=CCCC1 | S | 816.8 |